Computed positions (Å), relaxed molecules. Atoms in no particular order

atom,x (Å),y (Å),z (Å)
H1,0.949,3.388,-2.254
C2,0.733,2.332,-2.376
H3,-0.329,-2.057,-2.101
C4,0.000,0.538,1.414
P5,0.909,0.109,-1.047
H6,-0.276,2.203,-2.763
O7,-0.667,-0.124,-1.396
H8,-0.465,-2.341,3.669
H9,0.505,-0.877,3.912
S10,-1.114,-0.660,2.141
H11,0.554,1.046,2.200
O12,0.854,1.729,-1.089
H13,1.447,1.898,-3.079
H14,0.860,-1.971,2.550
C15,0.075,-1.542,3.167
H16,-0.612,1.255,0.873
O17,0.967,-0.071,0.554
H18,-1.305,-1.932,-0.616
H19,-1.995,-1.449,-2.181
C20,-1.092,-1.475,-1.581

Bonds of each atom but hydrogen, with their lengths:
C2: H1 1.085, H6 1.088, O12 1.426, H13 1.092
C4: S10 1.790, H11 1.088, H16 1.087, O17 1.430
P5: O7 1.631, O12 1.621, O17 1.612
O7: P5 1.631, C20 1.428
S10: C4 1.790, C15 1.801
O12: C2 1.426, P5 1.621
C15: H8 1.087, H9 1.087, S10 1.801, H14 1.087
O17: C4 1.430, P5 1.612
C20: H3 1.091, O7 1.428, H18 1.089, H19 1.084

SMILES: COP(OC)OCSC

Atoms in the order of the SMILES: C20, O7, P5, O12, C2, O17, C4, S10, C15


atom,x (Å),y (Å),z (Å)
H1,-2.758,0.150,2.227
H2,3.152,2.328,-0.374
O3,2.863,1.640,0.241
C4,-0.744,-0.824,-0.934
C5,-2.307,-0.141,1.285
H6,-2.589,-1.176,1.074
C7,1.850,0.997,-0.352
H8,-1.459,-0.090,-1.320
O9,0.219,-1.165,-1.901
N10,-0.863,0.013,1.384
H11,1.832,-1.042,0.124
C12,1.329,-0.141,0.483
C13,-0.167,-0.299,0.365
H14,-1.309,-1.732,-0.719
O15,1.438,1.314,-1.444
H16,0.653,-0.342,-2.156
H17,-2.724,0.486,0.493
H18,1.585,0.024,1.524

Bonds of each atom but hydrogen, with their lengths:
O3: H2 0.967, C7 1.338
C4: H8 1.095, O9 1.407, C13 1.515, H14 1.091
C5: H1 1.084, H6 1.093, N10 1.456, H17 1.093
C7: O3 1.338, C12 1.505, O15 1.209
O9: C4 1.407, H16 0.965
N10: C5 1.456, C13 1.273
C12: C7 1.505, H11 1.093, C13 1.509, H18 1.085
C13: C4 1.515, N10 1.273, C12 1.509
O15: C7 1.209

Double bonds: C7=O15, N10=C13

SMILES: C/N=C(\CO)CC(=O)O

Atoms in the order of the SMILES: C5, N10, C13, C4, O9, C12, C7, O15, O3


atom,x (Å),y (Å),z (Å)
H1,1.712,2.378,0.425
C2,-2.090,0.266,-1.967
C3,1.224,1.420,0.518
O4,-0.225,-2.391,0.651
N5,-2.805,1.043,-2.439
C6,1.315,-0.829,1.494
C7,1.826,0.412,1.379
H8,1.783,-1.593,2.099
H9,-0.339,-0.864,-2.020
H10,2.723,0.674,1.923
H11,-1.674,-1.623,-1.162
C12,0.087,1.170,-0.144
H13,-1.505,0.053,0.644
H14,-0.368,1.925,-0.773
C15,-1.169,-0.676,-1.337
C16,0.141,-1.231,0.716
C17,-0.637,-0.133,-0.004

Bonds of each atom but hydrogen, with their lengths:
C2: N5 1.157, C15 1.460
C3: H1 1.079, C7 1.456, C12 1.339
O4: C16 1.218
N5: C2 1.157
C6: C7 1.347, H8 1.081, C16 1.465
C7: C3 1.456, C6 1.347, H10 1.081
C12: C3 1.339, H14 1.083, C17 1.497
C15: C2 1.460, H9 1.091, H11 1.087, C17 1.535
C16: O4 1.218, C6 1.465, C17 1.526
C17: C12 1.497, H13 1.099, C15 1.535, C16 1.526

Double bonds: C3=C12, O4=C16, C6=C7
Triple bond: C2#N5

SMILES: N#CC[C@@H]1C=CC=CC1=O

Atoms in the order of the SMILES: N5, C2, C15, C17, C12, C3, C7, C6, C16, O4


atom,x (Å),y (Å),z (Å)
H1,2.476,-0.344,-0.729
N2,0.658,-1.104,-0.216
C3,-0.304,0.938,0.110
H4,-1.035,1.690,0.339
C5,-1.658,-1.248,0.455
C6,-0.462,-0.465,0.125
C7,1.002,1.107,-0.267
Br8,2.021,2.636,-0.532
N9,1.536,-0.125,-0.450
H10,-1.523,-2.339,0.392
O11,-2.713,-0.747,0.772

Bonds of each atom but hydrogen, with their lengths:
N2: C6 1.334, N9 1.336
C3: H4 1.073, C6 1.412, C7 1.370
C5: C6 1.467, H10 1.101, O11 1.210
C6: N2 1.334, C3 1.412, C5 1.467
C7: C3 1.370, Br8 1.856, N9 1.355
Br8: C7 1.856
N9: H1 1.005, N2 1.336, C7 1.355
O11: C5 1.210

Double bond: C5=O11
Aromatic bonds: N2:C6, N2:N9, C3:C6, C3:C7, C7:N9

SMILES: O=Cc1cc(Br)[nH]n1

Atoms in the order of the SMILES: O11, C5, C6, C3, C7, Br8, N9, N2


atom,x (Å),y (Å),z (Å)
C1,0.518,1.003,-0.515
C2,-0.276,-0.452,1.941
H3,0.707,0.426,-4.496
O4,-0.502,1.904,2.231
H5,0.109,1.538,2.885
C6,-0.998,0.809,1.507
C7,0.132,-2.697,1.501
H8,0.005,2.188,-2.238
H9,1.620,-1.033,-2.804
C10,-0.897,1.082,0.017
H11,-2.055,0.651,1.752
H12,1.737,1.829,-2.042
H13,1.206,-2.538,1.445
H14,-1.507,0.371,-0.547
H15,-0.137,-3.003,2.508
C16,0.729,1.428,-1.939
H17,-0.754,-0.669,-2.932
Si18,0.572,-0.043,-3.105
O19,-0.553,-1.487,1.148
H20,-1.301,2.076,-0.179
O21,0.409,-0.505,2.930
O22,1.423,0.558,0.159
H23,-0.187,-3.435,0.774

Bonds of each atom but hydrogen, with their lengths:
C1: C10 1.514, C16 1.501, O22 1.213
C2: C6 1.516, O19 1.333, O21 1.204
O4: H5 0.967, C6 1.403
C6: C2 1.516, O4 1.403, C10 1.518, H11 1.096
C7: H13 1.087, H15 1.086, O19 1.435, H23 1.084
C10: C1 1.514, C6 1.518, H14 1.093, H20 1.091
C16: C1 1.501, H8 1.091, H12 1.090, Si18 1.884
Si18: H3 1.474, H9 1.473, C16 1.884, H17 1.477
O19: C2 1.333, C7 1.435
O21: C2 1.204
O22: C1 1.213

Double bonds: C1=O22, C2=O21

SMILES: COC(=O)[C@@H](O)CC(=O)C[SiH3]

Atoms in the order of the SMILES: C7, O19, C2, O21, C6, O4, C10, C1, O22, C16, Si18


atom,x (Å),y (Å),z (Å)
C1,0.373,2.813,0.971
C2,0.137,-1.118,-0.267
H3,-1.610,-0.225,-1.122
F4,-2.090,-1.391,0.445
C5,-1.233,-0.465,-0.130
O6,1.132,-0.714,0.278
H7,0.780,3.639,0.397
H8,1.118,-3.708,-1.873
H9,-2.162,1.150,0.900
H10,-0.727,0.513,1.709
O11,0.084,-2.181,-1.063
C12,-0.337,1.850,0.065
H13,1.181,2.276,1.470
H14,2.072,-2.212,-1.657
C15,1.331,-2.873,-1.217
O16,-0.280,1.924,-1.142
H17,1.686,-3.221,-0.251
C18,-1.153,0.763,0.739
H19,-0.302,3.179,1.744

Bonds of each atom but hydrogen, with their lengths:
C1: H7 1.085, C12 1.501, H13 1.091, H19 1.090
C2: C5 1.524, O6 1.204, O11 1.329
F4: C5 1.387
C5: C2 1.524, H3 1.088, F4 1.387, C18 1.507
O6: C2 1.204
O11: C2 1.329, C15 1.434
C12: C1 1.501, O16 1.211, C18 1.517
C15: H8 1.083, O11 1.434, H14 1.086, H17 1.086
O16: C12 1.211
C18: C5 1.507, H9 1.093, H10 1.089, C12 1.517

Double bonds: C2=O6, C12=O16

SMILES: COC(=O)[C@@H](F)CC(C)=O

Atoms in the order of the SMILES: C15, O11, C2, O6, C5, F4, C18, C12, C1, O16


atom,x (Å),y (Å),z (Å)
O1,-0.040,-1.916,0.568
N2,-0.938,-1.552,1.323
C3,-0.828,-0.069,1.707
O4,1.374,0.862,1.440
O5,0.073,2.409,-0.968
H6,0.854,0.372,-2.783
C7,0.332,0.586,0.936
O8,-1.530,0.413,2.516
H9,0.957,-0.933,-1.556
H10,2.057,0.494,-1.465
C11,1.072,0.130,-1.744
O12,-1.839,-2.206,1.780
S13,-0.125,1.005,-0.802
O14,-1.420,0.407,-0.951

Bonds of each atom but hydrogen, with their lengths:
O1: N2 1.228
N2: O1 1.228, C3 1.536, O12 1.203
C3: N2 1.536, C7 1.539, O8 1.175
O4: C7 1.190
O5: S13 1.428
C7: C3 1.539, O4 1.190, S13 1.845
O8: C3 1.175
C11: H6 1.089, H9 1.086, H10 1.087, S13 1.757
O12: N2 1.203
S13: O5 1.428, C7 1.845, C11 1.757, O14 1.434
O14: S13 1.434

Double bonds: O1=N2, C3=O8, O4=C7, O5=S13, S13=O14

SMILES: CS(=O)(=O)C(=O)C(=O)[N+](=O)[O-]

Atoms in the order of the SMILES: C11, S13, O5, O14, C7, O4, C3, O8, N2, O1, O12


atom,x (Å),y (Å),z (Å)
C1,-0.145,0.807,0.377
H2,-1.547,-3.505,-0.401
C3,1.894,-3.348,-0.788
H4,0.475,-0.314,2.789
C5,0.549,-2.981,-0.162
H6,0.353,-1.125,-1.289
C7,-0.767,4.951,-0.585
C8,-0.094,-0.998,2.160
C9,-0.562,3.501,-0.272
H10,2.058,-4.424,-0.745
C11,-1.275,2.918,0.768
C12,0.370,2.752,-0.980
F13,-2.052,5.310,-0.466
H14,0.566,-3.280,0.886
H15,0.936,3.210,-1.779
H16,2.717,-2.854,-0.273
H17,0.247,-2.010,2.356
C18,-1.060,1.587,1.092
H19,1.322,0.852,-1.190
H20,-2.000,3.501,1.320
C21,-0.584,-3.736,-0.856
H22,-0.423,-4.813,-0.798
C23,0.054,-0.625,0.709
H24,-1.626,1.147,1.900
H25,1.921,-3.046,-1.836
F26,-0.071,5.744,0.246
C27,0.576,1.420,-0.653
C28,0.320,-1.504,-0.269
H29,-1.137,-0.936,2.477
F30,-0.381,5.260,-1.827
H31,-0.636,-3.461,-1.910

Bonds of each atom but hydrogen, with their lengths:
C1: C18 1.399, C23 1.483, C27 1.399
C3: C5 1.528, H10 1.089, H16 1.089, H25 1.091
C5: C3 1.528, H14 1.090, C21 1.528, C28 1.498
C7: C9 1.497, F13 1.340, F26 1.343, F30 1.337
C8: H4 1.090, H17 1.086, C23 1.505, H29 1.092
C9: C7 1.497, C11 1.389, C12 1.390
C11: C9 1.389, C18 1.387, H20 1.082
C12: C9 1.390, H15 1.081, C27 1.387
F13: C7 1.340
C18: C1 1.399, C11 1.387, H24 1.080
C21: H2 1.090, C5 1.528, H22 1.091, H31 1.091
C23: C1 1.483, C8 1.505, C28 1.342
F26: C7 1.343
C27: C1 1.399, C12 1.387, H19 1.081
C28: C5 1.498, H6 1.089, C23 1.342
F30: C7 1.337

Double bond: C23=C28
Aromatic bonds: C1:C18, C1:C27, C9:C11, C9:C12, C11:C18, C12:C27

SMILES: C/C(=C\C(C)C)c1ccc(C(F)(F)F)cc1

Atoms in the order of the SMILES: C8, C23, C28, C5, C21, C3, C1, C18, C11, C9, C7, F30, F26, F13, C12, C27